# Bond dissociation enthalpy by substituent, calculated (gas phase, 298.15 K, ±2 kJ/mol)

substituent	molecule	product	bond dissociation enthalpy (kJ/mol)
methoxy	COCC(Cl)Cl	COC[C](Cl)Cl + [H]	398
fluoro	FCC(Cl)Cl	FC[C](Cl)Cl + [H]	398
ethyl	CCCC(Cl)Cl	CCC[C](Cl)Cl + [H]	396
H	CC(Cl)Cl	C[C](Cl)Cl + [H]	397
cyano	N#CCC(Cl)Cl	N#CC[C](Cl)Cl + [H]	400
2-furyl	ClC(Cl)Cc1ccco1	Cl[C](Cl)Cc1ccco1 + [H]	402
hydroxymethyl	OCCC(Cl)Cl	OCC[C](Cl)Cl + [H]	401
aminomethyl	NCCC(Cl)Cl	NCC[C](Cl)Cl + [H]	401
carboxy	O=C(O)CC(Cl)Cl	O=C(O)C[C](Cl)Cl + [H]	400
2-hydroxyethyl	OCCCC(Cl)Cl	OCCC[C](Cl)Cl + [H]	398

substituent	molecule	product	bond dissociation enthalpy (kJ/mol)
tert-butyl	COC(=O)c1ccccc1C(C)(C)C	COC(=O)c1[c]cccc1C(C)(C)C + [H]	472
phenyl	COC(=O)c1ccccc1-c1ccccc1	COC(=O)c1[c]cccc1-c1ccccc1 + [H]	477
dimethylamino	COC(=O)c1ccccc1N(C)C	COC(=O)c1[c]cccc1N(C)C + [H]	470
vinyl	C=Cc1ccccc1C(=O)OC	C=Cc1ccc[c]c1C(=O)OC + [H]	473
hydroxy	COC(=O)c1ccccc1O	COC(=O)c1[c]cccc1O + [H]	474
methyl	COC(=O)c1ccccc1C	COC(=O)c1[c]cccc1C + [H]	473
chloro	COC(=O)c1ccccc1Cl	COC(=O)c1[c]cccc1Cl + [H]	475
carboxy	COC(=O)c1ccccc1C(=O)O	COC(=O)c1[c]cccc1C(=O)O + [H]	478
acetyl	COC(=O)c1ccccc1C(C)=O	COC(=O)c1[c]cccc1C(C)=O + [H]	475
mercapto	COC(=O)c1ccccc1S	COC(=O)c1[c]cccc1S + [H]	471
bromo	COC(=O)c1ccccc1Br	COC(=O)c1[c]cccc1Br + [H]	474
cyclopropyl	COC(=O)c1ccccc1C1CC1	COC(=O)c1[c]cccc1C1CC1 + [H]	473
H	COC(=O)c1ccccc1	COC(=O)c1[c]cccc1 + [H]	476
trifluoromethyl	COC(=O)c1ccccc1C(F)(F)F	COC(=O)c1[c]cccc1C(F)(F)F + [H]	479
benzyl	COC(=O)c1ccccc1Cc1ccccc1	COC(=O)c1[c]cccc1Cc1ccccc1 + [H]	474
acetamido	COC(=O)c1ccccc1NC(C)=O	COC(=O)c1[c]cccc1NC(C)=O + [H]	473
fluoro	COC(=O)c1ccccc1F	COC(=O)c1[c]cccc1F + [H]	479
formyl	COC(=O)c1ccccc1C=O	COC(=O)c1[c]cccc1C=O + [H]	475
cyano	COC(=O)c1ccccc1C#N	COC(=O)c1[c]cccc1C#N + [H]	481
amino	COC(=O)c1ccccc1N	COC(=O)c1[c]cccc1N + [H]	473
methylsulfonyl	COC(=O)c1ccccc1S(C)(=O)=O	COC(=O)c1[c]cccc1S(C)(=O)=O + [H]	476
ethynyl	C#Cc1ccccc1C(=O)OC	C#Cc1ccc[c]c1C(=O)OC + [H]	475
methoxy	COC(=O)c1ccccc1OC	COC(=O)c1[c]cccc1OC + [H]	474
acetoxy	COC(=O)c1ccccc1OC(C)=O	COC(=O)c1[c]cccc1OC(C)=O + [H]	475
methoxycarbonyl	COC(=O)c1ccccc1C(=O)OC	COC(=O)c1[c]cccc1C(=O)OC + [H]	477
nitro	COC(=O)c1ccccc1[N+](=O)[O-]	COC(=O)c1[c]cccc1[N+](=O)[O-] + [H]	481
isopropyl	COC(=O)c1ccccc1C(C)C	COC(=O)c1[c]cccc1C(C)C + [H]	472
ethyl	CCc1ccccc1C(=O)OC	CCc1ccc[c]c1C(=O)OC + [H]	473
methylthio	COC(=O)c1ccccc1SC	COC(=O)c1[c]cccc1SC + [H]	478
hydroxymethyl	COC(=O)c1ccccc1CO	COC(=O)c1[c]cccc1CO + [H]	474
aminomethyl	COC(=O)c1ccccc1CN	COC(=O)c1[c]cccc1CN + [H]	473
carbamoyl	COC(=O)c1ccccc1C(N)=O	COC(=O)c1[c]cccc1C(N)=O + [H]	473

substituent	molecule	product	bond dissociation enthalpy (kJ/mol)
dihydroxyboryl	CC#CN(B(O)O)C(=O)O	CC#CN(B(O)O)C([O])=O + [H]	464
trifluoromethyl	CC#CN(C(=O)O)C(F)(F)F	CC#CN(C([O])=O)C(F)(F)F + [H]	462
H	CC#CNC(=O)O	CC#CNC([O])=O + [H]	461
nitro	CC#CN(C(=O)O)[N+](=O)[O-]	CC#CN(C([O])=O)[N+](=O)[O-] + [H]	465
cyanomethyl	CC#CN(CC#N)C(=O)O	CC#CN(CC#N)C([O])=O + [H]	463
4-cyanophenyl	CC#CN(C(=O)O)c1ccc(C#N)cc1	CC#CN(C([O])=O)c1ccc(C#N)cc1 + [H]	456